Vibrations, calculated (isolated molecules, harmonic)

COCC/C(=N/O)[S@](C)=O, C5H11NO3S

Harmonic vibrations (cm^-1): 45, 98, 111, 141, 165, 194, 197, 226, 232, 281, 295, 332, 383, 418, 439, 482, 526, 564, 673, 690, 836, 937, 950, 968, 988, 1001, 1088, 1105, 1132, 1171, 1192, 1231, 1262, 1317, 1327, 1369, 1395, 1411, 1462, 1467, 1477, 1484, 1502, 1507, 1527, 1675, 3003, 3008, 3050, 3066, 3092, 3097, 3125, 3139, 3162, 3169, 3842
Zero-point energy: 443 kJ/mol
Entropy at 298.15 K (vibrations below 60 cm^-1 counted as 60): 446.3 J/(mol K)
Rotational constants (GHz): 1.520, 0.937, 0.742

COCC/C(=N/O)SC, C5H11NO2S

Harmonic vibrations (cm^-1): 26, 50, 73, 97, 138, 200, 240, 246, 260, 281, 326, 350, 409, 519, 569, 616, 644, 731, 847, 961, 980, 987, 998, 1038, 1088, 1172, 1172, 1191, 1220, 1264, 1290, 1352, 1358, 1403, 1424, 1466, 1469, 1480, 1494, 1500, 1511, 1527, 1660, 2987, 2995, 3029, 3044, 3048, 3063, 3115, 3140, 3154, 3185, 3838
Zero-point energy: 432 kJ/mol
Entropy at 298.15 K (vibrations below 60 cm^-1 counted as 60): 442.4 J/(mol K)
Rotational constants (GHz): 1.887, 0.873, 0.796